## Bonds broken and formed (computed, isolated molecules, 298.15 K, bond dissociation enthalpies in kJ/mol, machine-learned potential, ±2 kJ/mol)

COP(=O)(OC)OCC(C)=O + hydrogen peroxide, OO → methyl hydroperoxide, COO + COP(=O)(O)OCC(C)=O
Broken: O-P in COP(=O)(OC)OCC(C)=O 470.3, O-O in hydrogen peroxide, OO 209.5
Formed: O-O in methyl hydroperoxide, COO 184.3, P-O in COP(=O)(O)OCC(C)=O 530.4
ΔH = 679.8 - 714.7 = -34.9 kJ/mol